Geometry of Cc1ccc(/C=C/[C@@H]2C[C@H]2[N+](=O)[O-])cc1, C12H13NO2, computed (gas phase, Å, at the energy minimum):

Rotational constants (GHz): 2.349, 0.186, 0.179

28
Cc1ccc(/C=C/[C@@H]2C[C@H]2[N+](=O)[O-])cc1
C -2.1015 -3.9515 2.6206
C -1.4768 -2.8886 1.7628
C -0.6251 -3.2156 0.7122
C -0.0667 -2.2256 -0.0888
C -0.3425 -0.8757 0.1329
C 0.2711 0.1260 -0.7443
C -0.0108 1.4334 -0.7805
C 0.6538 2.4031 -1.6792
C 1.9992 2.1561 -2.2772
C 1.8621 3.1489 -1.1622
N 1.9684 4.5669 -1.4998
O 2.4341 5.3028 -0.6426
O 1.5800 4.9266 -2.6023
C -1.1919 -0.5469 1.1960
C -1.7474 -1.5362 1.9907
H -2.1155 -3.6522 3.6674
H -1.5568 -4.8900 2.5406
H -3.1328 -4.1372 2.3180
H -0.3910 -4.2544 0.5190
H 0.5946 -2.5032 -0.8998
H 1.0122 -0.2608 -1.4361
H -0.7738 1.8461 -0.1306
H 0.0053 3.0317 -2.2759
H 2.5263 1.2478 -2.0307
H 2.1803 2.5698 -3.2565
H 2.2523 2.9469 -0.1798
H -1.4107 0.4890 1.4151
H -2.3963 -1.2570 2.8112